Calculated reaction enthalpies from bond strengths (isolated molecules, 298.15 K, bond dissociation enthalpies in kcal/mol, ±0.6 kcal/mol):

C#CCC1C=CC(C#CC)C=C1 + O → CO + C#CCC1C=CC(C#C)C=C1
Broken: C-C in C#CCC1C=CC(C#CC)C=C1 125.4, O-H in O 118.6
Formed: C-O in CO 91.8, C-H in C#CCC1C=CC(C#C)C=C1 133.2
ΔH = 244.0 - 225.0 = 19.0 kcal/mol

C1=CC(C2CCC2)C=CC1c1ccccc1 + CCl → C + Clc1cccc(C2C=CC(C3CCC3)C=C2)c1
Broken: H-C in C1=CC(C2CCC2)C=CC1c1ccccc1 112.3, C-Cl in CCl 83.6
Formed: H-C in C 104.7, C-Cl in Clc1cccc(C2C=CC(C3CCC3)C=C2)c1 97.0
ΔH = 195.9 - 201.7 = -5.8 kcal/mol

C1=CC(C2CO2)C=CC1 + N → NC1C=CC(C2CO2)C=C1 + [H][H]
Broken: C-H in C1=CC(C2CO2)C=CC1 76.0, N-H in N 107.2
Formed: C-N in NC1C=CC(C2CO2)C=C1 62.3, H-H in [H][H] 104.1
ΔH = 183.2 - 166.4 = 16.8 kcal/mol

C1=CC(Oc2ccccc2)C=CC1 + CCl → CC1C=CC(Oc2ccccc2)C=C1 + Cl
Broken: C-H in C1=CC(Oc2ccccc2)C=CC1 76.4, C-Cl in CCl 83.6
Formed: C-C in CC1C=CC(Oc2ccccc2)C=C1 65.7, H-Cl in Cl 103.0
ΔH = 160.0 - 168.7 = -8.7 kcal/mol

C1=CC(c2ccccc2)C=CC1 + F → FC1C=CCC=C1 + c1ccccc1
Broken: C-C in C1=CC(c2ccccc2)C=CC1 78.1, F-H in F 136.3
Formed: C-F in FC1C=CCC=C1 89.6, C-H in c1ccccc1 112.6
ΔH = 214.4 - 202.2 = 12.2 kcal/mol

C=C(C)C1C=CCC=C1 + OO → C=C(C)O + OC1C=CCC=C1
Broken: C-C in C=C(C)C1C=CCC=C1 73.9, O-O in OO 50.1
Formed: C-O in C=C(C)O 109.7, C-O in OC1C=CCC=C1 71.5
ΔH = 124.0 - 181.2 = -57.2 kcal/mol

C=CCC1C=CCC=C1 + C → CCC1C=CCC=C1 + C=C
Broken: C-C in C=CCC1C=CCC=C1 101.2, C-H in C 104.7
Formed: C-C in CCC1C=CCC=C1 90.4, C-H in C=C 110.5
ΔH = 205.9 - 200.9 = 5.0 kcal/mol